Conformers, computed (isolated molecules, atoms numbered as in the SMILES, hydrogens last, ±0.004 eV)

CC(=O)Nc1cc2ccccc2cc1F:

conformer	shape	relative energy (eV)
1	C1-C2-N4-C5 -178°; C2-N4-C5-C6 -1°	0.000
2	C1-C2-N4-C5 0°; C2-N4-C5-C6 0°	0.195
3	C1-C2-N4-C5 4°; C2-N4-C5-C6 120°	0.206

C=C[C@H](N/C=C/CC)N(C)C:

conformer	shape	relative energy (eV)
1	C1-C2-C3-N4 -131°; C2-C3-N4-C5 170°; C3-N4-C5-C6 -145°; C5-C6-C7-C8 117°; C2-C3-N9-C10 53°	0.000
2	C1-C2-C3-N4 -112°; C2-C3-N4-C5 -61°; C3-N4-C5-C6 146°; C5-C6-C7-C8 -114°; C2-C3-N9-C10 -177°	0.025
3	C1-C2-C3-N4 -112°; C2-C3-N4-C5 73°; C3-N4-C5-C6 15°; C5-C6-C7-C8 1°; C2-C3-N9-C10 -174°	0.027
4	C1-C2-C3-N4 -112°; C2-C3-N4-C5 -61°; C3-N4-C5-C6 146°; C5-C6-C7-C8 4°; C2-C3-N9-C10 -54°	0.040
5	C1-C2-C3-N4 -16°; C2-C3-N4-C5 144°; C3-N4-C5-C6 -11°; C5-C6-C7-C8 0°; C2-C3-N9-C10 67°	0.062

O=[N+]([O-])c1ccc(/C=C/[C@H]2CO2)cc1:

conformer	shape	relative energy (eV)
1	O1-N2-C4-C5 179°; C6-C7-C8-C9 172°; C8-C9-C10-C11 151°	0.000
2	O1-N2-C4-C5 1°; C6-C7-C8-C9 -11°; C8-C9-C10-C11 -69°	0.015
3	O1-N2-C4-C5 -180°; C6-C7-C8-C9 7°; C8-C9-C10-C11 -68°	0.016

O=[N+]([O-])c1ccc(/C=C\[C@H]2CO2)cc1:

conformer	shape	relative energy (eV)
1	O1-N2-C4-C5 -3°; C6-C7-C8-C9 -143°; C8-C9-C10-C11 176°	0.000
2	O1-N2-C4-C5 1°; C6-C7-C8-C9 -147°; C8-C9-C10-C11 55°	0.050
3	O1-N2-C4-C5 178°; C6-C7-C8-C9 148°; C8-C9-C10-C11 -93°	0.077

C[S@](=O)[C@H]1CC[C@H]1CN:

conformer	shape	relative energy (eV)
1	C1-S2-C4-C5 69°; C6-C7-C8-N9 38°; C7-C8-N9-H21 80°; hydrogen bond N9-H···O3 2.03 Å	0.000
2	C1-S2-C4-C5 76°; C6-C7-C8-N9 174°; C7-C8-N9-H21 -77°	0.045
3	C1-S2-C4-C5 73°; C6-C7-C8-N9 40°; C7-C8-N9-H21 -57°; hydrogen bond N9-H···O3 2.05 Å	0.060
4	C1-S2-C4-C5 76°; C6-C7-C8-N9 -71°; C7-C8-N9-H21 -179°	0.066
5	C1-S2-C4-C5 171°; C6-C7-C8-N9 175°; C7-C8-N9-H21 76°	0.083

C[S@](=O)[C@H]1CC[C@@H]1CN:

conformer	shape	relative energy (eV)
1	C1-S2-C4-C5 67°; C6-C7-C8-N9 -52°; C7-C8-N9-H21 -166°	0.000
2	C1-S2-C4-C5 -73°; C6-C7-C8-N9 -179°; C7-C8-N9-H21 180°; hydrogen bond N9-H···O3 2.14 Å	0.012
3	C1-S2-C4-C5 63°; C6-C7-C8-N9 -173°; C7-C8-N9-H21 -60°	0.015
4	C1-S2-C4-C5 65°; C6-C7-C8-N9 67°; C7-C8-N9-H21 65°	0.031
5	C1-S2-C4-C5 65°; C6-C7-C8-N9 -57°; C7-C8-N9-H21 -82°	0.036